**Geometry (calculated, isolated molecules, Å, at the energy minimum)**

28
C10H14ClNO2
C 0.085 -0.702 -2.672
Cl 1.466 -1.300 3.479
H 2.223 1.397 1.087
O -1.701 2.061 0.756
C 2.258 0.161 2.809
H -0.417 0.289 2.110
C -0.436 1.518 0.370
O 0.258 2.187 2.576
H 0.686 -0.708 -3.572
C -1.451 -0.670 -0.362
C -1.555 -1.731 -1.248
H -2.231 -2.549 -1.035
H -2.059 -0.660 0.532
N -0.841 -2.861 -3.271
H -2.179 2.303 -0.040
C 0.180 0.358 -1.779
H 0.858 1.174 -1.997
C 1.619 0.586 1.504
C -0.578 0.391 -0.612
H 0.187 2.307 -0.066
H 2.166 0.936 3.562
C -0.785 -1.762 -2.414
H -0.570 -2.666 -4.220
H -1.701 -3.380 -3.231
H -0.621 2.579 2.580
H 1.633 -0.245 0.798
H 3.303 -0.099 2.671
C 0.203 1.086 1.685

Structure: Nc1ccc([C@@H](O)[C@H](O)CCCl)cc1

32
C13H15NO3
H 0.939 -2.048 1.625
C 0.983 0.078 1.468
H 4.008 3.704 1.362
H -1.330 -2.025 2.123
C 2.357 2.534 1.510
H -3.759 -1.827 -4.252
H -1.533 -2.840 -0.693
H 2.673 -0.635 0.348
H 2.777 4.376 2.249
H 0.688 3.245 2.655
H -0.663 0.532 -0.604
H -0.508 1.086 2.619
C -1.224 -0.398 -0.516
C 1.121 2.396 2.142
H -2.019 -0.250 0.215
H -3.884 -1.381 -1.541
C 0.247 -1.231 1.391
H 0.558 -1.592 -0.703
O -0.821 -1.231 2.318
C -1.824 -0.758 -1.824
H -1.215 -1.104 -4.929
O -0.973 -2.745 0.084
C -2.979 -1.461 -3.609
C -1.727 -1.113 -3.985
N 3.011 3.770 1.480
C -0.289 -1.500 -0.016
C -3.042 -1.234 -2.194
H 3.862 1.513 0.366
C 0.444 1.183 2.119
O -1.005 -0.686 -2.913
C 2.223 0.216 0.846
C 2.902 1.426 0.859

Structure: Nc1ccc([C@@H](O)[C@@H](O)Cc2ccco2)cc1

27
C9H12N2O4
C -1.919 0.617 0.584
O -2.770 -1.023 2.122
H -1.429 1.159 1.393
N 4.419 -0.240 0.009
N -2.454 -1.691 -0.129
C -1.945 -0.845 1.042
H -3.728 0.607 -0.118
H -1.314 1.901 -0.979
H -0.956 -1.242 1.247
H 4.988 0.564 0.215
H 2.712 -1.685 -1.424
H -1.574 0.252 -1.517
C 1.130 1.429 0.189
H 3.086 1.852 0.957
C -1.150 0.856 -0.712
O -3.609 -1.490 -0.492
C 2.482 1.175 0.367
C 0.919 -0.545 -1.139
H 0.699 2.316 0.638
C 0.323 0.574 -0.563
H 0.319 -1.229 -1.724
C 2.273 -0.807 -0.970
O -1.680 -2.470 -0.651
O -3.243 1.116 0.543
H 4.841 -0.814 -0.701
C 3.072 0.051 -0.214
H -3.492 -0.388 2.024

Structure: Nc1ccc(C[C@@H](O)[C@@H](O)[N+](=O)[O-])cc1